Conformers, calculated (gas phase, atoms numbered as in the SMILES, hydrogens last, ±0.4 kJ/mol)

CN(/C=C\S)CCC(=O)O

conformer  shape                                                                                      ΔE (kJ/mol)
1          C1-N2-C3-C4 84°; C3-C4-S5-H16 9°; C1-N2-C6-C7 -167°; N2-C6-C7-C8 179°; C6-C7-C8-O9 -1°     0.0
2          C1-N2-C3-C4 -88°; C3-C4-S5-H16 -8°; C1-N2-C6-C7 168°; N2-C6-C7-C8 84°; C6-C7-C8-O9 29°     1.8
3          C1-N2-C3-C4 -165°; C3-C4-S5-H16 136°; C1-N2-C6-C7 82°; N2-C6-C7-C8 -82°; C6-C7-C8-O9 -18°  2.6
4          C1-N2-C3-C4 -164°; C3-C4-S5-H16 17°; C1-N2-C6-C7 72°; N2-C6-C7-C8 59°; C6-C7-C8-O9 142°    3.2
5          C1-N2-C3-C4 -155°; C3-C4-S5-H16 17°; C1-N2-C6-C7 -55°; N2-C6-C7-C8 -60°; C6-C7-C8-O9 103°  4.3

C=C[C@@H]1N[C@H]1P(C)C

conformer  shape                                ΔE (kJ/mol)
1          C1-C2-C3-N4 -150°; N4-C5-P6-C7 165°  0.0
2          C1-C2-C3-N4 -5°; N4-C5-P6-C7 166°    2.0
3          C1-C2-C3-N4 95°; N4-C5-P6-C7 -63°    9.7
4          C1-C2-C3-N4 97°; N4-C5-P6-C7 177°    11.7

COC[C@@H](c1ccccc1)C(C)(C)C

conformer  shape                                                                     ΔE (kJ/mol)
1          C1-O2-C3-C4 178°; O2-C3-C4-C5 -77°; C3-C4-C5-C6 49°; C3-C4-C11-C12 161°   0.0
2          C1-O2-C3-C4 -178°; O2-C3-C4-C5 64°; C3-C4-C5-C6 51°; C3-C4-C11-C12 -178°  1.3
3          C1-O2-C3-C4 180°; O2-C3-C4-C5 147°; C3-C4-C5-C6 44°; C3-C4-C11-C12 -70°   2.4